## Conformers, computed (gas phase, atoms numbered as in the SMILES, hydrogens last, ±0.4 kJ/mol)

### Cc1ccc(C[C@H](Cl)CN)cc1

conformer	shape	energy above the lowest (kJ/mol)
1	C4-C5-C6-C7 81°; C5-C6-C7-Cl8 -175°; C6-C7-C9-N10 56°; C7-C9-N10-H23 -176°	0.0
2	C4-C5-C6-C7 -104°; C5-C6-C7-Cl8 -173°; C6-C7-C9-N10 -178°; C7-C9-N10-H23 62°	2.4
3	C4-C5-C6-C7 -78°; C5-C6-C7-Cl8 -66°; C6-C7-C9-N10 -174°; C7-C9-N10-H23 -66°	4.9
4	C4-C5-C6-C7 97°; C5-C6-C7-Cl8 -67°; C6-C7-C9-N10 60°; C7-C9-N10-H23 56°	6.2
5	C4-C5-C6-C7 -87°; C5-C6-C7-Cl8 68°; C6-C7-C9-N10 -175°; C7-C9-N10-H23 58°	6.4

### O[C@H](F)Cc1ccc(C(F)(F)F)cc1

conformer	shape	energy above the lowest (kJ/mol)
1	H15-O1-C2-F3 72°; O1-C2-C4-C5 54°; C2-C4-C5-C6 -95°; C7-C8-C9-F10 -92°	0.0
2	H15-O1-C2-F3 -70°; O1-C2-C4-C5 -70°; C2-C4-C5-C6 -96°; C7-C8-C9-F10 -35°	2.0
3	H15-O1-C2-F3 -66°; O1-C2-C4-C5 -177°; C2-C4-C5-C6 -83°; C7-C8-C9-F10 95°	2.9

### CO[C@H](CO)[C@H]1C[C@H](B(O)O)[C@]2(S)CNC[C@]2(C(F)F)N1C(=O)O

conformer	shape	energy above the lowest (kJ/mol)
1	C1-O2-C3-C4 -78°; O2-C3-C4-O5 -53°; C3-C4-O5-H31 40°; O2-C3-C6-C7 -171°; C7-C8-B9-O10 28°; hydrogen bond O5-H···O2 2.23 Å; hydrogen bond O11-H···N15 1.71 Å	0.0
2	C1-O2-C3-C4 -81°; O2-C3-C4-O5 73°; C3-C4-O5-H31 70°; O2-C3-C6-C7 -158°; C7-C8-B9-O10 -54°	41.4
3	C1-O2-C3-C4 -149°; O2-C3-C4-O5 154°; C3-C4-O5-H31 129°; O2-C3-C6-C7 53°; C7-C8-B9-O10 -50°	48.5
4	C1-O2-C3-C4 -163°; O2-C3-C4-O5 58°; C3-C4-O5-H31 -48°; O2-C3-C6-C7 48°; C7-C8-B9-O10 -27°; hydrogen bond O5-H···O2 2.21 Å	59.6
5	C1-O2-C3-C4 -98°; O2-C3-C4-O5 64°; C3-C4-O5-H31 -177°; O2-C3-C6-C7 -65°; C7-C8-B9-O10 123°	64.0

### CO[C@H](CO)[C@@H]1C[C@H](B(O)O)[C@]2(S)CNC[C@@]2(C(F)F)N1C(=O)O

conformer	shape	energy above the lowest (kJ/mol)
1	C1-O2-C3-C4 -112°; O2-C3-C4-O5 -174°; C3-C4-O5-H31 -60°; O2-C3-C6-C7 58°; C7-C8-B9-O10 153°	0.0
2	C1-O2-C3-C4 -106°; O2-C3-C4-O5 -175°; C3-C4-O5-H31 -59°; O2-C3-C6-C7 57°; C7-C8-B9-O10 -84°	4.0
3	C1-O2-C3-C4 -87°; O2-C3-C4-O5 -49°; C3-C4-O5-H31 38°; O2-C3-C6-C7 -73°; C7-C8-B9-O10 -172°; hydrogen bond O5-H···O2 2.19 Å	5.6
4	C1-O2-C3-C4 -134°; O2-C3-C4-O5 -171°; C3-C4-O5-H31 -68°; O2-C3-C6-C7 57°; C7-C8-B9-O10 141°	6.5
5	C1-O2-C3-C4 -98°; O2-C3-C4-O5 75°; C3-C4-O5-H31 -171°; O2-C3-C6-C7 66°; C7-C8-B9-O10 -167°	18.9

### CC/C(=N\O)c1ccc(Cl)cc1

conformer	shape	energy above the lowest (kJ/mol)
1	C1-C2-C3-N4 84°; C3-N4-O5-H18 180°; C2-C3-C6-C7 -165°	0.0
2	C1-C2-C3-N4 -94°; C3-N4-O5-H18 -178°; C2-C3-C6-C7 24°	2.1

### O=C(CS)O/N=C\c1ccccc1

conformer	shape	energy above the lowest (kJ/mol)
1	O1-C2-C3-S4 102°; C2-C3-S4-H16 74°; O1-C2-O5-N6 179°; C2-O5-N6-C7 -178°; N6-C7-C8-C9 179°	0.0
2	O1-C2-C3-S4 102°; C2-C3-S4-H16 74°; O1-C2-O5-N6 177°; C2-O5-N6-C7 178°; N6-C7-C8-C9 3°	0.1
3	O1-C2-C3-S4 -102°; C2-C3-S4-H16 68°; O1-C2-O5-N6 -177°; C2-O5-N6-C7 -173°; N6-C7-C8-C9 -2°	1.2